**Bond lengths and angles, computed (isolated molecules, atoms numbered as in the SMILES, hydrogens last)**

C=C[C@H]1N[C@H](OC(F)(F)F)C[C@@H]2[C@@H]1CSC[C@H]2S(N)(=O)=O

bond: length (Å)
C1=C2: 1.332
C2-C3: 1.504
C3-N4: 1.457
N4-C5: 1.414
C5-O6: 1.483
O6-C7: 1.329
C7-F8: 1.348
C7-F9: 1.340
C7-F10: 1.322
C5-C11: 1.510
C11-C12: 1.530
C12-C13: 1.543
C13-C14: 1.524
C14-S15: 1.798
S15-C16: 1.797
C16-C17: 1.525
C17-S18: 1.798
S18-N19: 1.647
S18=O20: 1.430
S18=O21: 1.430
C13-C3: 1.541
C17-C12: 1.542

angle: value (degrees)
C1-C2-C3: 124.8
C2-C3-N4: 109.7
C2-C3-C13: 111.8
N4-C3-C13: 109.4
C3-N4-C5: 114.4
N4-C5-O6: 112.5
N4-C5-C11: 111.6
O6-C5-C11: 105.2
C5-O6-C7: 115.3
O6-C7-F8: 112.8
O6-C7-F9: 112.9
O6-C7-F10: 109.2
F8-C7-F9: 105.8
F8-C7-F10: 107.9

O=C(Cc1ccc(Cl)cc1)SCCl

bond: length (Å)
O1=C2: 1.203
C2-C3: 1.513
C3-C4: 1.510
C4:C5: 1.391
C5:C6: 1.390
C6:C7: 1.387
C7-Cl8: 1.730
C7:C9: 1.389
C9:C10: 1.388
C2-S11: 1.784
S11-C12: 1.787
C12-Cl13: 1.779
C10:C4: 1.395

angle: value (degrees)
O1-C2-C3: 123.9
O1-C2-S11: 123.3
C3-C2-S11: 112.8
C2-C3-C4: 109.4
C3-C4-C5: 120.8
C3-C4-C10: 120.1
C5-C4-C10: 119.1
C4-C5-C6: 120.9
C5-C6-C7: 119.1
C6-C7-Cl8: 119.5
C6-C7-C9: 121.1
Cl8-C7-C9: 119.4
C7-C9-C10: 119.2
C9-C10-C4: 120.7